Torsional energies (computed, gas phase, the rest relaxed at each angle, atoms numbered as in the SMILES, hydrogens last, from a machine-learned potential, ±0.004 eV)

CSC=N

C1-S2-C3-N4 angle (degrees): torsional energy (eV)
-165: 0.083
-150: 0.108
-135: 0.150
-120: 0.202
-105: 0.253
-90: 0.288
-75: 0.295
-60: 0.263
-45: 0.189
-30: 0.097
-15: 0.026
0: 0.000
15: 0.026
30: 0.097
45: 0.189
60: 0.263
75: 0.295
90: 0.288
105: 0.253
120: 0.202
135: 0.150
150: 0.108
165: 0.083
180: 0.075

CS(=O)(=O)c1ncccc1C(F)F

C1-S2-C5-N6 angle (degrees): torsional energy (eV)
-165: 0.416
-150: 0.346
-135: 0.246
-120: 0.161
-105: 0.096
-90: 0.058
-75: 0.057
-60: 0.049
-45: 0.034
-30: 0.020
-15: 0.006
0: 0.000
15: 0.006
30: 0.020
45: 0.034
60: 0.049
75: 0.057
90: 0.058
105: 0.096
120: 0.161
135: 0.246
150: 0.346
165: 0.416
180: 0.430

C[Si](C)(C)[C@@H]1CCC=C[C@@H]1C(F)F

C1-Si2-C5-C6 angle (degrees): torsional energy (eV)
-165: 0.049
-150: 0.148
-135: 0.238
-120: 0.241
-105: 0.155
-90: 0.060
-75: 0.004
-60: 0.007
-45: 0.067
-30: 0.176
-15: 0.250
0: 0.228
15: 0.136
30: 0.044
45: 0.000
60: 0.014
75: 0.081
90: 0.176
105: 0.241
120: 0.247
135: 0.175
150: 0.079
165: 0.012
180: 0.000